## Isomers of C4H9NO3, computed (gas phase, 298.15 K, from a machine-learned potential, ±1.5 kJ/mol)

isomer                    enthalpy above the lowest of these (kJ/mol)
CC(O)(O)CC(N)=O           0
CC(=O)OC[C@@H](N)O        67
CO[C@@H](N)CC(=O)O        81
NCOC(=O)CCO               81
NCOCCC(=O)O               86
O=C(O)CNCCO               91
COCOC(=O)CN               139
C[C@@H](O)CC[N+](=O)[O-]  348